Computed tautomers (isolated molecules, 298.15 K, ±1.9 kJ/mol):

tautomer A: tautomer B | ΔH (A to B) (kJ/mol) | ΔG (A to B) (kJ/mol) | B at equilibrium (%)
COC(=O)NCC#N: COC(O)=NCC#N | 72 | 74 | <1
NC(C(=O)NCS)C1CC1: NC(=C(O)NCS)C1CC1 | 87 | 89 | <1
NC(C(=O)NCS)C1CC1: NC(C(O)=NCS)C1CC1 | 65 | 66 | <1
NC(C(=O)NCS)C1CC1: N=C(C1CC1)C(O)NCS | 86 | 86 | <1
NC(C(=O)NCS)C1CC1: NC(=C1CC1)C(O)NCS | 145 | 144 | <1
O=C(O)C(Br)CS: OC(O)=C(Br)CS | 92 | 91 | <1
COC1CC([N+](=O)[O-])CO1: COC1CC(=[N+]([O-])O)CO1 | 48 | 47 | <1